# Computed molecules in contact (gas phase, best geometry found, against the relaxed molecules far apart, ±0.1 kcal/mol)

pair	interaction energy (kcal/mol)	closest contact
C/[N+]([O-])=C/CO with methanethiol, CS	-6.0	O···H 2.38 Å

19
C/[N+]([O-])=C/CO and CS, interaction energy -6.0 kcal/mol
C -0.197 2.156 0.113
N 0.679 0.986 0.103
O 0.759 0.354 1.221
C 1.287 0.596 -0.977
C 2.099 -0.658 -0.923
O 1.368 -1.732 -0.366
H -0.125 2.683 -0.833
H -1.210 1.799 0.274
H 0.117 2.787 0.938
H 1.145 1.187 -1.866
H 2.389 -0.948 -1.930
H 3.009 -0.467 -0.345
H 1.107 -1.404 0.509
C -2.290 -1.194 1.126
S -2.186 -0.978 -0.671
H -2.268 -2.247 1.389
H -3.245 -0.774 1.432
H -1.482 -0.661 1.620
H -0.954 -1.485 -0.816